# Calculated acidities (isolated molecules, 298.15 K, ±0.5 kcal/mol)

## COC(=O)C(C)C#N

| ion formed | atom | deprotonation enthalpy (kcal/mol) |
| --- | --- | --- |
| COC(=O)[C-](C)C#N | C | 342.0 |

## FC(F)(F)c1ccc(CCC(S)Cl)cc1

| ion formed | atom | deprotonation enthalpy (kcal/mol) |
| --- | --- | --- |
| FC(F)(F)c1ccc(CCC([S-])Cl)cc1 | S | 332.8 |

## C#CCNC(=O)OC

| ion formed | atom | deprotonation enthalpy (kcal/mol) |
| --- | --- | --- |
| C#CC[N-]C(=O)OC | N | 354.6 |
| [C-]#CCNC(=O)OC | C | 370.2 |

## CC(=O)CC=NCBr

| ion formed | atom | deprotonation enthalpy (kcal/mol) |
| --- | --- | --- |
| [CH2-]C(=O)CC=NCBr | C | 356.4 |

## COC(=O)c1cccc(C(=O)CF)c1

| ion formed | atom | deprotonation enthalpy (kcal/mol) |
| --- | --- | --- |
| COC(=O)c1cccc(C(=O)[CH-]F)c1 | C | 352.8 |